## Isomers (computed, gas phase, 298.15 K)

### C11H24 (±0.5 kcal/mol)

isomer                    relative enthalpy (kcal/mol)
CC(C)C(C)(C)CC(C)(C)C     7.2
CC(C)CC(C)(C)C(C)(C)C     6.6
CC(C)[C@@H](C)CCC(C)(C)C  2.4
CC(C)(C)CCCC(C)(C)C       0.0

### C6H11NO3 (±0.2 kcal/mol)

isomer            relative enthalpy (kcal/mol)
COC/C=C\C(=O)OCN  0.9
COC/C=C/C(=O)OCN  0.0

### C12H18N6O (±0.3 kcal/mol)

isomer                                                  relative enthalpy (kcal/mol)
C[C@@]1(/C(C#N)=C/N)C[C@@H]([C@H](O)[C@H]2CNCN2)N1C#N   4.4
C[C@@]1(/C(C#N)=C/N)C[C@H]([C@H](O)[C@H]2CNCN2)N1C#N    3.0
C[C@@]1(/C(C#N)=C/N)C[C@@H]([C@H](O)[C@@H]2CNCN2)N1C#N  2.7
C[C@@]1(/C(C#N)=C/N)C[C@H]([C@H](O)[C@@H]2CNCN2)N1C#N   0.0